Calculated tautomers (gas phase, 298.15 K, machine-learned potential, ±0.6 kcal/mol):

tautomer A: tautomer B | ΔH (A to B) (kcal/mol) | ΔG (A to B) (kcal/mol) | B at equilibrium (%)
NCN1CCOC(C(=O)O)C1: NCN1CCOC(=C(O)O)C1 | 24.4 | 23.5 | <1
CN(C)c1ccc2nc(F)[nH]c2c1: CN(C)c1ccc2[nH]c(F)nc2c1 | 0.2 | 0.1 | 44
CSc1cc(-c2ccccc2)[nH]n1: CSc1cc(-c2ccccc2)n[nH]1 | 0.0 | -0.1 | 56
CC(C)C(CNc1nnon1)=NO: CC(C)C(CN=c1nno[nH]1)N=O | 39.9 | 40.0 | <1
CC(C)C(CNc1nnon1)=NO: CC(C)C(CN=c1nno[nH]1)=NO | 22.6 | 23.2 | <1
CC(C)C(CNc1nnon1)=NO: CC(C)C(CNc1nnon1)N=O | 17.4 | 17.0 | <1
CC(=O)CC(N)CF: C=C(O)CC(N)CF | 10.4 | 11.5 | <1
CC(=O)CC(N)CF: CC(O)=CC(N)CF | 5.9 | 7.0 | <1
CC(=O)OC1CCCC(Cl)N1: C=C(O)OC1CCCC(Cl)N1 | 27.1 | 28.0 | <1